Heats of reaction, computed (gas phase, 298.15 K, ±1.8 to 4 kJ/mol)

reaction: reaction enthalpy (kJ/mol); Gibbs energy of reaction (kJ/mol)
- CC(=O)Oc1cc(C2CC2)[nH]n1 + hydrogen, [H][H] = CCCc1cc(OC(C)=O)n[nH]1: -152; -118
- CC(=O)Oc1cc(C2CC2)[nH]n1 + nitric acid, O[N+](=O)[O-] = CC(=O)Oc1n[nH]c(C2CC2)c1[N+](=O)[O-] + water, O: -117; -108
- CC(=O)Oc1cc(C2CC2)[nH]n1 + chlorine, ClCl = CC(=O)Oc1cc(C2CC2Cl)[nH]n1 + hydrogen chloride, Cl: -117; -114
- CC(=O)Oc1cc(C2CC2)[nH]n1 + hydrogen, [H][H] = CC(=O)Oc1cc(C(C)C)[nH]n1: -155; -122
- CC(=O)Oc1cc(C2CC2)[nH]n1 + methane, C = ethane, CC + O=COc1cc(C2CC2)[nH]n1: 43; 43
- CC(=O)Oc1cc(C2CC2)[nH]n1 + water, O = acetic acid, CC(=O)O + Oc1cc(C2CC2)[nH]n1: -15; -21
- CC(=O)Oc1cc(C2CC2)[nH]n1 + chlorine, ClCl = CC(=O)Oc1n[nH]c(C2CC2)c1Cl + hydrogen chloride, Cl: -109; -107
- CC(=O)Oc1cc(C2CC2)[nH]n1 + chlorine, ClCl = CC(=O)Oc1cc(C2(Cl)CC2)[nH]n1 + hydrogen chloride, Cl: -120; -116
- CC#CCC(N=O)c1ccc(C#N)cc1 + methane, C = C#CCC(N=O)c1ccc(C#N)cc1 + ethane, CC: 31; 31
- CC#CCC(N=O)c1ccc(C#N)cc1 + chlorine, ClCl = CC#CCC(N=O)c1ccc(C#N)c(Cl)c1 + hydrogen chloride, Cl: -113; -110
- CC#CCC(N=O)c1ccc(C#N)cc1 + chlorine, ClCl = N#Cc1ccc(C(CC#CCCl)N=O)cc1 + hydrogen chloride, Cl: -103; -96
- CC#CCC(N=O)c1ccc(C#N)cc1 + nitric acid, O[N+](=O)[O-] = CC#CCC(N=O)c1ccc(C#N)c([N+](=O)[O-])c1 + water, O: -98; -90
- CC#CCC(N=O)c1ccc(C#N)cc1 + water, O = CC#CCC(N=O)c1ccc(C(N)=O)cc1: -74; -26
- CC#CCC(N=O)c1ccc(C#N)cc1 + methane, C = propyne, C#CC + CCC(N=O)c1ccc(C#N)cc1: 21; 19
- CC#CCC(N=O)c1ccc(C#N)cc1 + chlorine, ClCl = CC#CC(Cl)C(N=O)c1ccc(C#N)cc1 + hydrogen chloride, Cl: -109; -105
- CC#CCC(N=O)c1ccc(C#N)cc1 + chlorine, ClCl = CC#CCC(N=O)c1ccc(C#N)cc1Cl + hydrogen chloride, Cl: -115; -112
- CC=C=CCC + hydrogen, [H][H] = CCC=CCC: -163; -125
- CC=C=CCC + water, O = CCC=C(O)CC: -104; -56
- CC=C=CCC + methane, C = C=C=CC + propane, CCC: 19; 14
- CC=C=CCC + hydrogen, [H][H] = CC=CCCC: -165; -128
- CC=C=CCC + chlorine, ClCl = CC=C=CCCCl + hydrogen chloride, Cl: -118; -116
- CC=C=CCC + 1,3-butadiene, C=CC=C = CC=C1CC=CCC1CC: -210; -147
- CC=C=CCC + water, O = CC=CC(O)CC: -90; -42
- CC=C=CCC + chlorine, ClCl = CC=C=CC(C)Cl + hydrogen chloride, Cl: -129; -126
- C#CCc1ccc(C(=C)C)cc1 + hydrogen bromide, Br = C#CCc1ccc(C(C)(C)Br)cc1: -67; -18
- C#CCc1ccc(C(=C)C)cc1 + chlorine, ClCl = C#CCc1ccc(C(=C)C)cc1Cl + hydrogen chloride, Cl: -129; -126
- C#CCc1ccc(C(=C)C)cc1 + chlorine, ClCl = C#CCc1ccc(C(=C)CCl)cc1 + hydrogen chloride, Cl: -114; -111
- C#CCc1ccc(C(=C)C)cc1 + hydrogen chloride, Cl = C#CCc1ccc(C(C)(C)Cl)cc1: -61; -14
- C#CCc1ccc(C(=C)C)cc1 + hydrogen chloride, Cl = C#CCc1ccc(C(C)CCl)cc1: -49; -4
- C#CCc1ccc(C(=C)C)cc1 + hydrogen bromide, Br = C#CCc1ccc(C(C)CBr)cc1: -58; -13
- C#CCc1ccc(C(=C)C)cc1 + hydrogen, [H][H] = C=CCc1ccc(C(=C)C)cc1: -173; -136
- C#CCc1ccc(C(=C)C)cc1 + methane, C = C#CCc1ccc(C=C)cc1 + ethane, CC: 21; 16
- C#CCOC(=O)CC1CO1 + chlorine, ClCl = C#CCOC(=O)C(Cl)C1CO1 + hydrogen chloride, Cl: -105; -102
- C#CCOC(=O)CC1CO1 + chlorine, ClCl = C#CCOC(=O)CC1OC1Cl + hydrogen chloride, Cl: -129; -124
- C#CCOC(=O)CC1CO1 + methane, C = acetylene, C#C + CCOC(=O)CC1CO1: 9; 9
- C#CCOC(=O)CC1CO1 + methane, C = C#CCOC=O + ethyloxirane, CCC1CO1: 36; 28
- C#CCOC(=O)CC1CO1 + water, O = C#CCOC(=O)CC(O)CO: -107; -59
- C#CCOC(=O)CC1CO1 + water, O = hydroxymethylacetylene, C#CCO + carboxymethyloxirane, O=C(O)CC1CO1: 13; 6
- C#CCOC(=O)CC1CO1 + hydrogen, [H][H] = C=CCOC(=O)CC1CO1: -180; -143
- FCC1C=COC=C1 + chlorine, ClCl = FCC1(Cl)C=COC=C1 + hydrogen chloride, Cl: -138; -134
- FCC1C=COC=C1 + hydrogen chloride, Cl = FCC1C=COC(Cl)C1: -58; -11
- FCC1C=COC=C1 + water, O = OC1CC(CF)C=CO1: -60; -10
- FCC1C=COC=C1 + hydrogen chloride, Cl = FCC1C=COCC1Cl: -48; -2
- FCC1C=COC=C1 + bromine, BrBr = FCC1C=COC(Br)C1Br: -107; -57
- FCC1C=COC=C1 + methane, C = CC1C=COC=C1 + fluoromethane, CF: 24; 19
- FCC1C=COC=C1 + hydrogen bromide, Br = FCC1C=COC(Br)C1: -65; -18
- FCC1C=COC=C1 + hydrogen bromide, Br = FCC1C=COCC1Br: -51; -4